Electron affinities of radicals (calculated, gas phase, 298.15 K, ±0.5 kcal/mol)

{"radical": "CC(=O)COC(=O)[C](O)O", "anion": "CC(=O)COC(=O)[C-](O)O", "electron_affinity_kcal_per_mol": 29.8}
{"radical": "N#C[CH]OC(=O)NCBr", "anion": "N#C[CH-]OC(=O)NCBr", "electron_affinity_kcal_per_mol": 43.7}
{"radical": "[CH2]C(=O)COC(=O)C(O)O", "anion": "[CH2-]C(=O)COC(=O)C(O)O", "electron_affinity_kcal_per_mol": 52.9}
{"radical": "CSC1=CC=C(C(F)(F)F)[N]1", "anion": "CSc1ccc(C(F)(F)F)[n-]1", "electron_affinity_kcal_per_mol": 62.6}
{"radical": "CC(=O)[CH]OC(=O)C(O)O", "anion": "CC(=O)[CH-]OC(=O)C(O)O", "electron_affinity_kcal_per_mol": 63.6}
{"radical": "CC(=O)COC(=O)C([O])O", "anion": "CC(=O)COC(=O)C([O-])O", "electron_affinity_kcal_per_mol": 73.7}